## Conformers, calculated (isolated molecules, atoms numbered as in the SMILES, hydrogens last, from a machine-learned potential, ±0.004 eV)

### COC(=O)CNC(=O)NCC=O

conformer	shape	energy above the lowest (eV)
1	C1-O2-C3-O4 0°; O2-C3-C5-N6 -176°; C3-C5-N6-C7 114°; C5-N6-C7-O8 15°; N6-C7-N9-C10 -170°	0.000
2	C1-O2-C3-O4 0°; O2-C3-C5-N6 -175°; C3-C5-N6-C7 -158°; C5-N6-C7-O8 -11°; N6-C7-N9-C10 15°	0.090
3	C1-O2-C3-O4 0°; O2-C3-C5-N6 -170°; C3-C5-N6-C7 81°; C5-N6-C7-O8 14°; N6-C7-N9-C10 -173°	0.094
4	C1-O2-C3-O4 1°; O2-C3-C5-N6 18°; C3-C5-N6-C7 -174°; C5-N6-C7-O8 -10°; N6-C7-N9-C10 170°	0.098
5	C1-O2-C3-O4 1°; O2-C3-C5-N6 169°; C3-C5-N6-C7 -82°; C5-N6-C7-O8 -16°; N6-C7-N9-C10 9°	0.115

### COC(=O)CNC(=O)NCCO

conformer	shape	energy above the lowest (eV)
1	C1-O2-C3-O4 -1°; O2-C3-C5-N6 -172°; C3-C5-N6-C7 73°; C5-N6-C7-O8 18°; N6-C7-N9-C10 -172°	0.000
2	C1-O2-C3-O4 1°; O2-C3-C5-N6 169°; C3-C5-N6-C7 -75°; C5-N6-C7-O8 -14°; N6-C7-N9-C10 170°	0.013
3	C1-O2-C3-O4 -1°; O2-C3-C5-N6 174°; C3-C5-N6-C7 157°; C5-N6-C7-O8 11°; N6-C7-N9-C10 -168°	0.015
4	C1-O2-C3-O4 1°; O2-C3-C5-N6 -139°; C3-C5-N6-C7 -90°; C5-N6-C7-O8 -149°; N6-C7-N9-C10 172°; hydrogen bond N9-H···O4 2.00 Å; hydrogen bond O12-H···O8 1.85 Å	0.023
5	C1-O2-C3-O4 -1°; O2-C3-C5-N6 -179°; C3-C5-N6-C7 114°; C5-N6-C7-O8 24°; N6-C7-N9-C10 35°; hydrogen bond O12-H···O4 2.00 Å	0.056